**Geometry, calculated (isolated molecules, Å, at the energy minimum)**

25
C10H12ClNS
H -1.689 -1.239 -4.041
H 1.926 -1.998 0.391
H 2.103 0.930 -0.521
C 2.371 -1.088 0.008
C -0.522 -1.214 -2.250
N -0.577 0.752 -0.807
S 0.503 2.611 1.574
H -0.779 -0.478 2.891
C 0.046 0.951 1.511
C -0.982 -0.007 -1.890
H -0.789 1.429 4.715
Cl -1.984 -3.367 -3.074
H -0.180 -0.867 0.481
H -0.227 -2.238 -4.116
C 1.655 0.024 -0.130
C -0.442 1.559 3.702
H -1.733 0.481 -2.501
H 3.418 -1.119 -0.255
C 0.040 2.741 3.218
H 0.233 -1.727 -1.674
C -0.438 0.532 2.718
H 0.145 3.679 3.735
C -1.025 -1.882 -3.471
H -1.274 1.398 -0.476
C 0.202 0.138 0.261
SMILES: C=C[C@H](N/C=C/CCl)c1cccs1

23
C7H9N3O3S
H 2.502 -0.038 -2.429
H 2.564 2.083 0.640
C -1.179 -0.398 0.788
H -3.551 -0.451 -0.965
C 1.193 0.668 0.270
C -0.338 -0.931 -0.178
C -0.711 0.706 1.496
N 0.470 1.248 1.245
O -3.077 -0.768 2.488
N 2.395 1.286 0.045
S -2.738 -1.121 1.143
C 3.369 -0.130 -1.780
C -3.852 -0.276 0.065
O 4.402 1.777 -0.790
H -3.848 0.783 0.306
N 0.852 -0.404 -0.450
C 3.451 1.030 -0.836
H 4.286 -0.138 -2.359
H 3.250 -1.062 -1.233
O -2.680 -2.489 0.725
H -1.301 1.144 2.291
H -4.833 -0.706 0.253
H -0.627 -1.814 -0.735
SMILES: CC(=O)Nc1ncc(S(C)(=O)=O)cn1

38
C16H17N3O2
H 1.216 3.963 -3.558
C -1.654 -1.579 -2.160
H 3.014 1.649 -1.941
C 0.267 -0.190 -1.751
C 1.316 0.598 -1.013
C -0.383 -0.730 -4.020
H -1.488 -3.486 4.570
C 1.949 1.473 -2.107
O 1.914 3.638 -2.987
C -0.601 -1.022 2.427
N 1.212 2.736 -2.113
H -1.271 -1.566 6.136
H -2.487 -2.159 -1.781
H 0.898 1.187 -0.197
C 0.468 -0.094 -3.126
H -1.016 -3.106 2.138
C -1.455 -1.471 -3.529
C -0.793 -0.953 -1.249
C -1.213 -2.508 4.203
C -1.049 -1.150 0.174
N -0.729 -0.215 4.679
H 1.333 3.160 -1.198
H 0.879 1.335 2.461
H -0.811 1.796 2.307
H -2.132 -1.964 -4.212
C -0.070 1.389 3.003
N -0.283 -0.705 1.097
H 1.559 1.427 -4.251
O 0.057 2.225 4.121
H -1.953 -1.719 0.418
H 2.053 -0.069 -0.562
C 1.690 0.732 -3.423
H 2.534 0.083 -3.669
C -0.480 -0.009 3.392
H -0.220 -0.648 -5.087
C -0.962 -2.294 2.851
H -0.220 1.689 4.878
C -1.090 -1.442 5.077
SMILES: OCc1ncccc1/N=C/c1cccc2c1C[C@H](NO)C2

23
C6H6BN7O3
O -2.574 0.562 1.577
H 1.258 -0.044 -4.033
C 1.813 2.193 -0.455
H -1.028 -4.574 1.406
N 2.331 1.592 -1.506
N -0.983 2.258 1.620
C 0.445 2.112 -0.200
H 1.105 -1.982 1.288
N 0.100 0.968 -2.136
B -0.688 -2.671 1.401
O 0.658 -2.832 1.309
N -0.391 1.546 -1.058
O -1.513 -3.748 1.447
N -0.099 2.798 0.924
C 1.437 0.963 -2.291
C -1.276 0.885 1.451
C -2.572 -0.802 1.550
N 1.917 0.258 -3.340
N -0.460 -0.112 1.392
H 2.868 0.418 -3.609
C -1.293 -1.241 1.452
H -3.527 -1.288 1.606
H 2.473 2.742 0.204
SMILES: Nc1ncc(/N=N\c2nc(B(O)O)co2)nn1

19
C9H8FN
C 0.150 0.685 0.140
C -0.977 1.443 0.445
C -0.079 -0.579 -2.013
F 0.305 -0.529 -3.347
H 1.664 -0.570 1.018
H 0.746 -3.925 -0.591
H 0.761 -0.322 3.311
H 1.704 0.356 -1.305
C -1.408 1.519 1.763
C 0.512 -2.973 -0.999
C 0.278 0.175 2.479
H -2.280 2.108 2.018
H 0.435 1.467 -1.831
N -0.802 0.900 2.779
H -1.158 -0.424 -1.986
C 0.786 0.037 1.194
C 0.240 -1.898 -1.470
C 0.633 0.551 -1.275
H -1.509 1.979 -0.330
SMILES: C#C[C@H](F)Cc1ccncc1